Heats of reaction, calculated (isolated molecules, 298.15 K, ±3 kJ/mol):

reaction	type	ΔH (kJ/mol)	Gibbs energy of reaction (kJ/mol)
CCc1nnc(CO)o1 + ClCl → CC(Cl)c1nnc(CO)o1 + Cl	chlorination of a saturated carbon	-111	-108
CCc1nnc(CO)o1 + C → CC + Cc1nnc(CO)o1	exchange of groups with methane	10	7
CCc1nnc(CO)o1 + ClCl → OCc1nnc(CCCl)o1 + Cl	chlorination of a saturated carbon	-113	-111
CCc1nnc(CO)o1 → CCc1nnc(C=O)o1 + [H][H]	loss of hydrogen from the alcohol	85	51
CCc1nnc(CO)s1 + ClCl → CC(Cl)c1nnc(CO)s1 + Cl	chlorination of a saturated carbon	-117	-114
CCc1nnc(CO)s1 + ClCl → OCc1nnc(CCCl)s1 + Cl	chlorination of a saturated carbon	-116	-112
CCc1nnc(CO)s1 → CCc1nnc(C=O)s1 + [H][H]	loss of hydrogen from the alcohol	73	39
CCc1nnc(CO)s1 + C → CC + Cc1nnc(CO)s1	exchange of groups with methane	11	7
CCc1nnc[nH]1 + C → CC + Cc1nnc[nH]1	exchange of groups with methane	9	6
CCc1nnc[nH]1 + ClCl → ClCCc1nnc[nH]1 + Cl	chlorination of a saturated carbon	-124	-120
CCc1nnc[nH]1 + ClCl → CC(Cl)c1nnc[nH]1 + Cl	chlorination of a saturated carbon	-123	-120
CCc1nnc[nH]1 + ClCl → CCc1nnc(Cl)[nH]1 + Cl	chlorination of the aromatic ring	-110	-108
CCc1nnc[nH]1 + O[N+](=O)[O-] → CCc1nnc([N+](=O)[O-])[nH]1 + O	nitration of the aromatic ring with nitric acid	-98	-92
CCc1nnccc1F + ClCl → CCc1nnc(Cl)cc1F + Cl	chlorination of the aromatic ring	-120	-118
CCc1nnccc1F + O[N+](=O)[O-] → CCc1nncc([N+](=O)[O-])c1F + O	nitration of the aromatic ring with nitric acid	-82	-77
CCc1nnccc1F + O[N+](=O)[O-] → CCc1nnc([N+](=O)[O-])cc1F + O	nitration of the aromatic ring with nitric acid	-104	-99
CCc1nnccc1F + ClCl → Fc1ccnnc1CCCl + Cl	chlorination of a saturated carbon	-118	-115
CCc1nnccc1F + C → CC + Cc1nnccc1F	exchange of groups with methane	10	6
CCc1nnccc1F + ClCl → CC(Cl)c1nnccc1F + Cl	chlorination of a saturated carbon	-116	-113
CCc1nnccc1F + ClCl → CCc1nncc(Cl)c1F + Cl	chlorination of the aromatic ring	-108	-106
CCc1nnno1 + ClCl → CC(Cl)c1nnno1 + Cl	chlorination of a saturated carbon	-105	-102
CCc1nnno1 + ClCl → ClCCc1nnno1 + Cl	chlorination of a saturated carbon	-112	-110
CCc1nnno1 + C → CC + Cc1nnno1	exchange of groups with methane	10	6
CCc1nnns1 + ClCl → ClCCc1nnns1 + Cl	chlorination of a saturated carbon	-115	-112
CCc1nnns1 + ClCl → CC(Cl)c1nnns1 + Cl	chlorination of a saturated carbon	-116	-112
CCc1nnns1 + C → CC + Cc1nnns1	exchange of groups with methane	11	6
CCc1noc(O)n1 + ClCl → Oc1nc(CCCl)no1 + Cl	chlorination of a saturated carbon	-115	-112
CCc1noc(O)n1 + ClCl → CC(Cl)c1noc(O)n1 + Cl	chlorination of a saturated carbon	-114	-111
CCc1noc2c1CC2 + ClCl → CCc1noc2c1C(Cl)C2 + Cl	chlorination of a saturated carbon	-124	-122
CCc1noc2c1CC2 + ClCl → ClCCc1noc2c1CC2 + Cl	chlorination of a saturated carbon	-119	-116
CCc1nsc(NN)n1 + ClCl → NNc1nc(CCCl)ns1 + Cl	chlorination of a saturated carbon	-119	-115
CCc1nsc(NN)n1 + ClCl → CC(Cl)c1nsc(NN)n1 + Cl	chlorination of a saturated carbon	-118	-116
CCc1nsc(O)n1 + ClCl → CC(Cl)c1nsc(O)n1 + Cl	chlorination of a saturated carbon	-118	-115
CCc1nsc(O)n1 + ClCl → Oc1nc(CCCl)ns1 + Cl	chlorination of a saturated carbon	-118	-114
CCn1cc(F)cc1C + ClCl → Cc1cc(F)cn1CCCl + Cl	chlorination of a saturated carbon	-116	-114
CCn1cc(F)cc1C + O[N+](=O)[O-] → CCn1cc(F)c([N+](=O)[O-])c1C + O	nitration of the aromatic ring with nitric acid	-116	-110
CCn1cc(F)cc1C + C → CC + Cc1cc(F)cn1C	exchange of groups with methane	20	14
CCn1cc(F)cc1C + ClCl → CCn1c(C)cc(F)c1Cl + Cl	chlorination of the aromatic ring	-111	-109
CCn1cc(F)cc1C + ClCl → Cc1cc(F)cn1C(C)Cl + Cl	chlorination of a saturated carbon	-129	-125
CCn1cc(F)cc1C + O[N+](=O)[O-] → CCn1c(C)cc(F)c1[N+](=O)[O-] + O	nitration of the aromatic ring with nitric acid	-113	-105
CCn1cc(F)cc1C + ClCl → CCn1cc(F)c(Cl)c1C + Cl	chlorination of the aromatic ring	-111	-110
CCn1cc(F)cn1 + ClCl → CC(Cl)n1cc(F)cn1 + Cl	chlorination of a saturated carbon	-122	-118
CCn1cc(F)cn1 + O[N+](=O)[O-] → CCn1ncc(F)c1[N+](=O)[O-] + O	nitration of the aromatic ring with nitric acid	-94	-86
CCn1cc(F)cn1 + ClCl → Fc1cnn(CCCl)c1 + Cl	chlorination of a saturated carbon	-116	-113
CCn1cc(F)cn1 + O[N+](=O)[O-] → CCn1cc(F)c([N+](=O)[O-])n1 + O	nitration of the aromatic ring with nitric acid	-98	-93
CCn1cc(F)cn1 + ClCl → CCn1ncc(F)c1Cl + Cl	chlorination of the aromatic ring	-107	-105
CCn1cc(F)cn1 + ClCl → CCn1cc(F)c(Cl)n1 + Cl	chlorination of the aromatic ring	-110	-108